Conformers, computed (gas phase, atoms numbered as in the SMILES, hydrogens last, from a machine-learned potential, ±0.4 kJ/mol):

CN(c1ccccc1)[C@@H]1CNCC[C@@H]2CCNC[C@H]21

conformer,shape,ΔE (kJ/mol)
1,C1-N2-C3-C4 172°; C1-N2-C9-C10 55°; C13 on C14 equatorial; C9 on C19 equatorial,0.00
2,C1-N2-C3-C4 -171°; C1-N2-C9-C10 80°; C13 on C14 equatorial; C9 on C19 equatorial,2.50
3,C1-N2-C3-C4 2°; C1-N2-C9-C10 -123°; C13 on C14 equatorial; C9 on C19 equatorial,7.62
4,C1-N2-C3-C4 15°; C1-N2-C9-C10 71°; C13 on C14 equatorial; C9 on C19 equatorial,8.81
5,C1-N2-C3-C4 -163°; C1-N2-C9-C10 74°,9.05

CN(c1ccccc1)[C@@H]1CNCC[C@H]2CCNC[C@@H]21

conformer,shape,ΔE (kJ/mol)
1,C1-N2-C3-C4 170°; C1-N2-C9-C10 45°; C13 on C14 equatorial; C9 on C19 equatorial,0.00
2,C1-N2-C3-C4 -166°; C1-N2-C9-C10 80°; C13 on C14 equatorial; C9 on C19 equatorial,4.97
3,C1-N2-C3-C4 -76°; C1-N2-C9-C10 -178°; C13 on C14 equatorial; C9 on C19 equatorial,11.16
4,C1-N2-C3-C4 -173°; C1-N2-C9-C10 -127°; C13 on C14 equatorial; C9 on C19 equatorial,12.30
5,C1-N2-C3-C4 5°; C1-N2-C9-C10 -108°; C13 on C14 equatorial; C9 on C19 equatorial,13.32

CN(c1ccccc1)[C@@H]1CNCC[C@H]2CCNC[C@H]21

conformer,shape,ΔE (kJ/mol)
1,C1-N2-C3-C4 27°; C1-N2-C9-C10 63°; C13 on C14 axial; C9 on C19 equatorial,0.00
2,C1-N2-C3-C4 176°; C1-N2-C9-C10 -121°; C13 on C14 axial; C9 on C19 equatorial,6.82
3,C1-N2-C3-C4 -5°; C1-N2-C9-C10 -121°; C13 on C14 axial; C9 on C19 equatorial,6.92
4,C1-N2-C3-C4 171°; C1-N2-C9-C10 58°,9.08
5,C1-N2-C3-C4 5°; C1-N2-C9-C10 67°,11.35

COC(=O)ONc1ncnc2[nH]c(OCNO)cc12

conformer,shape,ΔE (kJ/mol)
1,C1-O2-C3-O4 1°; O2-C3-O5-N6 -173°; C3-O5-N6-C7 76°; O5-N6-C7-N8 -157°; N12-C13-O14-C15 177°,0.00
2,C1-O2-C3-O4 2°; O2-C3-O5-N6 -174°; C3-O5-N6-C7 121°; O5-N6-C7-N8 152°; N12-C13-O14-C15 -178°,3.31
3,C1-O2-C3-O4 -1°; O2-C3-O5-N6 -172°; C3-O5-N6-C7 72°; O5-N6-C7-N8 12°; N12-C13-O14-C15 -177°,4.04
4,C1-O2-C3-O4 -3°; O2-C3-O5-N6 170°; C3-O5-N6-C7 -142°; O5-N6-C7-N8 -150°; N12-C13-O14-C15 172°,6.46
5,C1-O2-C3-O4 177°; O2-C3-O5-N6 179°; C3-O5-N6-C7 -108°; O5-N6-C7-N8 148°; N12-C13-O14-C15 -178°; hydrogen bond N6-H···O4 2.05 Å,12.35